Bonds broken and formed, computed (gas phase, 298.15 K, bond dissociation enthalpies in kcal/mol, from a machine-learned potential, ±0.5 kcal/mol)

NC1C(=O)NC1CF + [H][H] → F + CC1NC(=O)C1N; broken F-C in NC1C(=O)NC1CF 111.4, H-H in [H][H] 104.1; formed F-H in F 136.3, C-H in CC1NC(=O)C1N 101.0; ΔH 215.5 - 237.3 = -21.8 kcal/mol